Computed geometry of O[C@H]([C@@H]1CC[C@H]2CCCC[C@H]21)[C@]12CCC[C@H]1CCCCO2, C19H32O2 (isolated molecules, Å, at the energy minimum)

53
O[C@H]([C@@H]1CC[C@H]2CCCC[C@H]21)[C@]12CCC[C@H]1CCCCO2 C19H32O2
O 0.571 -1.735 -1.511
C -0.029 -0.535 -1.029
C 0.779 -0.060 0.184
C 0.406 1.330 0.759
C 1.738 2.017 1.065
C 2.604 1.552 -0.101
C 4.092 1.885 -0.039
C 4.862 1.025 0.958
C 4.622 -0.453 0.677
C 3.138 -0.769 0.796
C 2.287 0.050 -0.177
C -1.546 -0.833 -0.868
C -2.114 -1.149 -2.266
C -2.631 0.189 -2.829
C -2.484 1.204 -1.678
C -2.424 0.349 -0.410
C -3.831 -0.093 0.019
C -3.929 -0.547 1.473
C -3.227 -1.864 1.771
C -1.776 -1.880 1.331
O -1.668 -2.023 -0.083
H 0.141 -2.444 -1.019
H 0.090 0.202 -1.829
H 0.679 -0.824 0.959
H -0.117 1.918 0.001
H -0.249 1.265 1.628
H 1.648 3.102 1.125
H 2.145 1.665 2.015
H 2.192 2.024 -1.001
H 4.223 2.946 0.185
H 4.524 1.721 -1.031
H 5.926 1.261 0.901
H 4.543 1.252 1.979
H 4.968 -0.690 -0.334
H 5.198 -1.074 1.365
H 2.820 -0.561 1.823
H 2.942 -1.828 0.618
H 2.469 -0.333 -1.182
H -1.356 -1.609 -2.894
H -2.921 -1.869 -2.147
H -2.074 0.504 -3.710
H -3.674 0.098 -3.130
H -3.301 1.923 -1.640
H -1.561 1.774 -1.792
H -1.983 0.905 0.415
H -4.203 -0.882 -0.639
H -4.498 0.762 -0.115
H -3.505 0.236 2.110
H -4.981 -0.634 1.751
H -3.267 -2.063 2.845
H -3.737 -2.689 1.270
H -1.259 -2.740 1.758
H -1.264 -0.979 1.676

Rotational constants (GHz): 0.595, 0.183, 0.177